Acidities (computed, gas phase, 298.15 K, ±0.5 kcal/mol)

**N=C(CB(O)O)OC(F)(F)F**

{"ion_formed": "N=C(CB([O-])O)OC(F)(F)F", "atom": "O", "deprotonation_enthalpy_kcal_per_mol": 338.1}

**N=C(CB(O)O)c1ccccc1**

{"ion_formed": "N=C(CB([O-])O)c1ccccc1", "atom": "O", "deprotonation_enthalpy_kcal_per_mol": 353.5}

**N=C(CC(=O)O)c1ccco1**

{"ion_formed": "N=C(CC(=O)[O-])c1ccco1", "atom": "O", "deprotonation_enthalpy_kcal_per_mol": 337.8}
{"ion_formed": "N=C([CH-]C(=O)O)c1ccco1", "atom": "C", "deprotonation_enthalpy_kcal_per_mol": 340.2}

**N=C(CC(N)=O)c1ccc(N)cc1**

{"ion_formed": "N=C(CC(N)=O)c1ccc([NH-])cc1", "atom": "N", "deprotonation_enthalpy_kcal_per_mol": 349.3}
{"ion_formed": "N=C([CH-]C(N)=O)c1ccc(N)cc1", "atom": "C", "deprotonation_enthalpy_kcal_per_mol": 350.1}
{"ion_formed": "N=C(CC([NH-])=O)c1ccc(N)cc1", "atom": "N", "deprotonation_enthalpy_kcal_per_mol": 354.4}

**N=C(CC=O)C(F)F**

{"ion_formed": "N=C([CH-]C=O)C(F)F", "atom": "C", "deprotonation_enthalpy_kcal_per_mol": 333.3}

**N=C(CCCO)C(F)(F)F**

{"ion_formed": "N=C(CCC[O-])C(F)(F)F", "atom": "O", "deprotonation_enthalpy_kcal_per_mol": 356.5}

**N=C(CCN)C1CO1**

{"ion_formed": "N=C(CC[NH-])C1CO1", "atom": "N", "deprotonation_enthalpy_kcal_per_mol": 387.4}

**N=C(CCN)c1ccc(N)cc1**

{"ion_formed": "N=C(CCN)c1ccc([NH-])cc1", "atom": "N", "deprotonation_enthalpy_kcal_per_mol": 355.4}
{"ion_formed": "N=C(CC[NH-])c1ccc(N)cc1", "atom": "N", "deprotonation_enthalpy_kcal_per_mol": 385.8}

**N=C(CCO)C1CO1**

{"ion_formed": "N=C(CC[O-])C1CO1", "atom": "O", "deprotonation_enthalpy_kcal_per_mol": 367.0}

**N=C(CCl)C(=O)O**

{"ion_formed": "N=C(CCl)C(=O)[O-]", "atom": "O", "deprotonation_enthalpy_kcal_per_mol": 331.4}